Isomers, calculated (isolated molecules, 298.15 K)

**C15H21N3O2 (±1.3 kJ/mol)**

| isomer | ΔH relative to the lowest isomer listed (kJ/mol) |
| --- | --- |
| CC(=O)N[C@H]1CCCC[C@H]1NC(=O)Nc1ccccc1 | 1.8 |
| CC(=O)N[C@H]1CCCC[C@@H]1NC(=O)Nc1ccccc1 | 0.0 |

**C5H6F4O2 (±0.9 kJ/mol)**

| isomer | ΔH relative to the lowest isomer listed (kJ/mol) |
| --- | --- |
| O/C(=C/OC(F)(F)F)CCF | 9.2 |
| O/C(=C\OC(F)(F)F)CCF | 0.0 |

**C7H14OSi (±1.7 kJ/mol)**

| isomer | ΔH relative to the lowest isomer listed (kJ/mol) |
| --- | --- |
| C[Si](C)(C)CC=C=CO | 10.9 |
| C[Si](C)(C)C=C=CCO | 0.0 |

**C9H9N3O2 (±3 kJ/mol)**

| isomer | ΔH relative to the lowest isomer listed (kJ/mol) |
| --- | --- |
| CCc1nc2ccc([N+](=O)[O-])cc2[nH]1 | 307.3 |
| COC(=O)c1nc2ccc(N)cc2[nH]1 | 50.2 |
| CC(=O)Oc1nc2ccc(N)cc2[nH]1 | 40.3 |
| COc1nc2ccc(C(N)=O)cc2[nH]1 | 32.4 |
| CC(=O)Oc1ccc2nc(N)[nH]c2c1 | 31.3 |
| NC(=O)c1ccc2nc(CO)[nH]c2c1 | 21.9 |
| COC(=O)c1ccc2nc(N)[nH]c2c1 | 21.1 |
| NCc1ccc2nc(C(=O)O)[nH]c2c1 | 18.6 |
| NC(=O)c1nc2ccc(CO)cc2[nH]1 | 12.9 |
| CC(=O)Nc1ccc2nc(O)[nH]c2c1 | 6.5 |
| CC(=O)Nc1nc2ccc(O)cc2[nH]1 | 2.6 |
| NCc1nc2ccc(C(=O)O)cc2[nH]1 | 0.0 |

**C8H15N3 (±0.9 kJ/mol)**

| isomer | ΔH relative to the lowest isomer listed (kJ/mol) |
| --- | --- |
| C1C[C@H]2[C@H](N1)N[C@@H]1CCN[C@@H]21 | 97.2 |
| C1C[C@H]2[C@H](N1)N[C@H]1CCN[C@H]21 | 59.9 |
| C1C[C@H]2[C@H](N1)N[C@H]1CCN[C@@H]21 | 0.2 |
| C1C[C@H]2[C@@H](N1)N[C@H]1CCN[C@H]21 | 0.0 |

**C9H14O2 (±0.9 kJ/mol)**

| isomer | ΔH relative to the lowest isomer listed (kJ/mol) |
| --- | --- |
| C=C(C)/C(O)=C\C(=O)CCC | 56.9 |
| C=C(C)/C(O)=C/C(=O)CCC | 0.0 |

**C5H8F3NO (±0.8 kJ/mol)**

| isomer | ΔH relative to the lowest isomer listed (kJ/mol) |
| --- | --- |
| C/N=C(\CCO)C(F)(F)F | 6.5 |
| C/N=C(/CCO)C(F)(F)F | 0.0 |

**C11H12BrN (±1 kJ/mol)**

| isomer | ΔH relative to the lowest isomer listed (kJ/mol) |
| --- | --- |
| Br[C@H]1C=CCC[C@H]1c1ccncc1 | 0.7 |
| Br[C@H]1C=CCC[C@@H]1c1ccncc1 | 0.0 |